# Car of single atoms of Mg and O, Mg13O13, calculated

Start (Å):
Mg -6.27 -0.03 -0.01
Mg -4.26 0.03 0.06
O -2.49 0.05 0.07
O -0.77 0.04 -0.04
Mg 1.13 -0.06 -0.02
O 3.01 -0.10 -0.10
Mg 4.86 0.04 -0.10
O 6.29 0.31 0.05
Mg 6.28 2.23 -0.01
O 4.72 2.39 0.00
O 2.99 2.68 0.09
Mg 2.18 4.37 0.03
Mg 0.71 5.10 -0.01
Mg -1.13 5.01 -0.09
O -2.67 4.62 0.06
O -3.58 2.90 0.04
O -5.15 2.42 -0.04
Mg -6.14 1.78 -0.02
Mg -2.04 -1.81 0.05
O -5.47 -1.81 -0.05
O -4.61 -3.37 -0.01
Mg -2.85 -3.27 0.03
Mg 5.44 -1.84 0.03
O 1.94 -1.83 -0.00
O 2.94 -3.35 -0.10
Mg 4.73 -3.36 0.01

Relaxed: Mg13O13
Energy released: 76.3 eV, ±2%

Relaxed positions (Å):
Mg -6.33 1.07 0.12
Mg -3.92 0.75 -1.33
O -2.08 0.80 -0.60
O 0.15 -0.92 -0.61
Mg 1.83 -1.64 -0.36
O 3.48 -0.85 -0.03
Mg 4.16 0.87 0.23
O 5.96 1.29 0.72
Mg 5.49 3.16 0.75
O 3.80 2.71 -0.54
O 3.42 2.60 0.99
Mg 1.86 2.92 -0.18
Mg -0.14 0.98 -0.73
Mg -2.80 2.22 0.59
O -3.25 3.89 1.48
O -3.38 2.60 2.39
O -4.63 2.04 -0.18
Mg -5.07 3.10 1.48
Mg -1.71 -1.23 -0.55
O -4.93 -0.57 -2.34
O -5.47 -0.59 -0.85
Mg -4.32 -2.13 -1.27
Mg 6.84 -0.32 0.87
O 2.37 -3.59 -0.31
O 3.65 -3.83 -0.05
Mg 4.80 -2.18 0.25

---

# Spiral of single atoms of Al and O, Al14O15

Start (Å):
O (-0.53, 1.08, 0.01); Al (-1.84, -0.16, 0.04); O (-1.41, -1.99, 0.14); Al (0.18, -2.99, -0.06); O (2.12, -2.58, 0.01); Al (3.41, -1.20, -0.01); O (3.76, 0.75, 0.04); Al (3.29, 2.75, 0.01); O (1.93, 4.08, 0.02); Al (0.04, 4.76, 0.00); O (-1.85, 4.51, 0.10); Al (-3.71, 3.80, 0.14); O (-4.86, 2.25, 0.05); Al (-5.63, 0.36, 0.07); O (-5.71, -1.58, -0.07); Al (-5.00, -3.44, 0.01); O (-3.90, -5.06, -0.05); Al (-2.21, -6.04, -0.05); O (-0.30, -6.59, 0.02); Al (1.62, -6.71, 0.03); O (3.45, -5.99, -0.08); Al (5.25, -4.95, -0.05); O (6.53, -3.63, -0.03); Al (7.40, -1.79, -0.03); O (7.55, 0.30, -0.13); Al (7.56, 2.31, 0.02); O (6.87, 4.25, -0.00); Al (5.54, 5.69, -0.05); O (4.33, 7.26, -0.02)

Relaxed: Al14O15
Energy released: 3697 kJ/mol, ±2%

Relaxed positions (Å):
O -0.73 2.15 1.74
Al -1.45 0.63 1.77
O -0.65 -0.74 2.35
Al 0.27 -1.93 1.58
O 1.91 -1.68 1.33
Al 3.01 -0.64 0.58
O 2.56 0.96 0.30
Al 2.63 2.61 -0.02
O 1.21 3.50 0.05
Al -0.39 3.21 0.47
O -1.69 3.79 -0.43
Al -3.27 3.39 -0.88
O -3.86 1.83 -0.60
Al -3.45 0.40 0.21
O -4.12 -1.10 -0.15
Al -4.03 -2.79 -0.14
O -2.55 -3.58 -0.05
Al -0.90 -3.74 0.23
O 0.03 -4.91 -0.56
Al 1.34 -5.54 -1.39
O 2.95 -5.36 -0.91
Al 4.40 -4.85 -0.22
O 5.11 -3.35 -0.50
Al 5.14 -1.67 -0.32
O 6.47 -0.73 -0.74
Al 7.42 0.65 -0.92
O 6.80 2.21 -1.11
Al 5.63 3.44 -1.11
O 4.09 3.30 -0.48

---

# Stick-man of single atoms of H and O, H8O10

Start (Å):
O (0.99, -0.09, -0.12); O (-0.45, 0.93, -0.07); H (-0.96, -0.00, -0.02); O (-0.55, -0.92, -0.05); H (0.64, -0.81, 0.01); O (0.02, -2.01, 0.16); H (0.07, -3.10, 0.15); O (0.05, -4.10, -0.06); H (-2.24, -1.84, 0.03); O (-1.47, -1.98, 0.07); H (1.72, -0.59, 0.08); O (2.36, -0.01, -0.04); H (-1.73, -6.73, 0.03); O (-1.18, -6.00, -0.06); H (-0.73, -5.25, -0.03); O (0.81, -5.14, -0.07); H (1.27, -6.02, 0.06); O (1.67, -6.72, 0.07)

Relaxed: 2 H2O3, HO2, H2O (water) and HO
Energy released: 36.3 eV, ±2%

Relaxed positions (Å):
O (0.45, 0.12, -1.11); O (-0.84, 0.55, -1.55); H (-1.41, -0.13, -1.16); O (-1.31, -1.78, 0.22); H (0.21, -0.72, 0.50); O (-0.24, -1.36, 1.08); H (0.62, -2.73, 1.70); O (1.07, -3.58, 1.94); H (-0.89, -3.55, -0.35); O (-0.77, -2.65, -0.76); H (0.55, -1.63, -1.78); O (0.96, -0.80, -2.07); H (-1.78, -5.64, -0.07); O (-1.10, -5.06, 0.28); H (-0.34, -5.62, 0.48); O (1.97, -3.73, 0.98); H (1.83, -5.64, 1.01); O (1.31, -6.45, 0.82)

Heated to 2200 K, 1.5 ps at each temperature: 3 H2O3 and H2O

---

# Table of single atoms of C and N, C11N10

Start (Å):
C (-1.65, -2.15, -0.04); N (-0.08, -2.06, 0.00); C (1.40, -2.18, -0.04); N (2.81, -2.14, 0.01); C (3.15, -0.96, 0.04); N (3.12, 0.57, -0.00); C (3.16, 2.20, 0.05); N (1.74, 2.14, -0.04); C (0.16, 2.18, 0.01); N (-1.43, 2.13, -0.15); C (-2.86, 2.17, -0.01); N (-3.21, 1.04, -0.03); C (-3.17, -0.47, 0.02); N (-3.20, -2.17, -1.53); C (-3.29, -2.08, -3.24); N (-3.20, 2.08, -1.67); C (-3.09, 2.08, -3.23); N (3.32, -2.13, -1.64); C (3.29, -2.19, -3.06); N (3.07, 2.07, -1.56); C (3.18, 2.16, -3.26)

Relaxed: C11N10
Energy released: 50.5 eV, ±2%

---

# Tree of single atoms of H and Li, H6Li6

Start (Å):
H 0.05 0.05 -0.01
Li -0.01 1.72 0.01
H 0.03 3.39 -0.01
Li -0.04 5.10 0.07
H -0.07 6.81 0.02
Li -0.06 8.52 0.01
H -3.62 3.68 0.02
Li -1.83 2.93 -0.05
H 1.73 2.97 0.04
Li 3.69 3.69 0.03
H -2.44 6.70 -0.03
Li 2.41 6.58 0.04

Relaxed: H4Li6 and H2
Energy released: 7.5 eV, ±2%

Heated to 2200 K, 1.5 ps at each temperature: H4Li4, Li2 and H2

---

# Wheel of single atoms of C and F, C14F12

Start (Å):
F (3.58, 1.34, 0.03); F (2.94, 2.46, 0.01); C (1.90, 3.39, 0.04); C (0.65, 3.79, -0.05); F (-0.69, 3.83, 0.02); F (-2.00, 3.38, 0.01); F (-2.89, 2.35, -0.05); C (-3.62, 1.24, -0.05); F (-3.91, -0.03, -0.02); C (-3.57, -1.29, -0.01); F (-2.96, -2.31, -0.03); C (-1.97, -3.41, -0.03); C (-0.56, -3.71, 0.01); C (0.72, -3.85, 0.12); C (2.06, -3.40, 0.03); C (2.85, -2.59, 0.11); C (3.52, -1.41, -0.02); F (-2.56, -0.02, 0.06); C (-1.37, -0.08, -0.00); C (-0.05, 0.09, 0.01); C (1.33, 0.11, -0.06); F (2.55, -0.03, -0.01); F (0.04, -2.64, -0.07); C (0.05, -1.31, 0.03); F (-0.03, 1.37, -0.08); F (-0.02, 2.63, 0.06)

Relaxed: C4F4, C6, C2F3, CF3, CF and F
Energy released: 9516 kJ/mol, ±2%

Heated to 2200 K, 1.5 ps at each temperature: C6F7, C7F, CF3 and F